Relaxed molecules: calculated positions (Å); atoms in no particular order

Positions:
C1 -1.71 2.55 -0.25
H2 1.37 -3.10 2.75
H3 3.01 -2.61 3.14
C4 1.96 -0.47 0.98
C5 1.98 -1.28 1.88
H6 2.19 0.03 -1.04
H7 -1.52 -0.78 -2.84
H8 2.68 1.28 0.10
H9 -1.49 2.50 0.80
H10 -1.94 1.27 -1.96
H11 -2.41 0.54 -0.44
H12 -2.00 -1.52 -1.29
N13 0.63 1.19 -0.19
H14 1.65 -1.79 3.90
C15 -1.17 -1.34 -1.97
C16 1.93 0.52 -0.10
H17 -0.76 -2.28 -2.30
C18 -0.30 0.57 -0.78
O19 -0.09 -0.67 -1.31
C20 2.00 -2.25 2.97
Cl21 -3.35 3.24 -0.43
C22 -1.66 1.18 -0.90
H23 -1.02 3.24 -0.72

Bonds of each atom but hydrogen, with their lengths:
C1: H9 1.07, Cl21 1.79, C22 1.52, H23 1.08
C4: C5 1.21, C16 1.47
C5: C4 1.21, C20 1.46
N13: C16 1.47, C18 1.26
C15: H7 1.09, H12 1.09, H17 1.08, O19 1.43
C16: C4 1.47, H6 1.09, H8 1.09, N13 1.47
C18: N13 1.26, O19 1.36, C22 1.50
O19: C15 1.43, C18 1.36
C20: H2 1.08, H3 1.09, C5 1.46, H14 1.09
Cl21: C1 1.79
C22: C1 1.52, H10 1.10, H11 1.09, C18 1.50

Double bond: N13=C18
Triple bond: C4#C5

SMILES: CC#CC/N=C(/CCCl)OC

Atoms in the order of the SMILES: C20, C5, C4, C16, N13, C18, C22, C1, Cl21, O19, C15

Positions:
H1 -1.07 0.67 2.33
O2 1.43 -0.78 0.81
H3 1.45 1.46 -0.53
H4 -0.69 -2.04 -0.75
H5 1.94 -2.41 1.98
C6 -0.26 0.04 2.01
N7 -0.19 1.13 -2.61
H8 -0.07 2.07 0.08
Si9 -1.41 -0.90 -1.35
H10 -1.85 -1.22 -2.72
O11 0.62 2.28 -2.60
H12 0.60 2.55 -3.52
C13 0.44 1.16 -0.24
H14 -0.10 -1.57 3.59
C15 -0.27 0.60 -1.44
H16 -2.57 -0.56 -0.51
C17 0.25 -1.13 2.67
C18 0.49 0.21 0.90
C19 1.26 -1.58 1.90

Bonds of each atom but hydrogen, with their lengths:
O2: C18 1.37, C19 1.36
C6: H1 1.07, C17 1.44, C18 1.35
N7: O11 1.41, C15 1.29
Si9: H4 1.48, H10 1.47, C15 1.89, H16 1.47
O11: N7 1.41, H12 0.96
C13: H3 1.09, H8 1.09, C15 1.50, C18 1.48
C15: N7 1.29, Si9 1.89, C13 1.50
C17: C6 1.44, H14 1.08, C19 1.35
C18: O2 1.37, C6 1.35, C13 1.48
C19: O2 1.36, H5 1.08, C17 1.35

Double bond: N7=C15
Aromatic bonds: O2:C18, O2:C19, C6:C17, C6:C18, C17:C19

SMILES: O/N=C(/[SiH3])Cc1ccco1

Atoms in the order of the SMILES: O11, N7, C15, Si9, C13, C18, C6, C17, C19, O2